**Computed bond strengths of SC1CC(Cl)CN1 (gas phase, 298.15 K, from a machine-learned potential, ±0.4 kcal/mol)**

bond	radicals formed	bond dissociation enthalpy (kcal/mol)
C-S	sulfanyl radical ([SH]) + ClC1C[CH]NC1	68.4
C-Cl	SC1C[CH]CN1 + chlorine atom ([Cl])	82.0
C-H	SC1CC(Cl)[CH]N1 + hydrogen atom ([H])	86.6
S-H	[S]C1CC(Cl)CN1 + hydrogen atom ([H])	87.3
C-H	S[C]1CC(Cl)CN1 + hydrogen atom ([H])	88.6
N-H	SC1CC(Cl)C[N]1 + hydrogen atom ([H])	93.3
C-H	SC1C[C](Cl)CN1 + hydrogen atom ([H])	95.7
C-H	SC1[CH]C(Cl)CN1 + hydrogen atom ([H])	96.9